**Calculated reaction energies (gas phase, 298.15 K, ±0.03 eV)**

reaction,type,reaction enthalpy (eV),Gibbs energy of reaction (eV)
CC(=O)NC1CC(O)C(=O)O1 + ClCl (chlorine) → CC(=O)NC1OC(=O)C(O)C1Cl + Cl (hydrogen chloride),chlorination of a saturated carbon,-1.169,-1.098
CC(=O)NC1CC(O)C(=O)O1 + C (methane) → CC (ethane) + O=CNC1CC(O)C(=O)O1,exchange of groups with methane,0.417,0.427